## Computed bond dissociation enthalpies (isolated molecules, 298.15 K, some bonds left out, ±2 kJ/mol)

### C=CC1CC(OC)CO1

bond	radicals formed	bond dissociation enthalpy (kJ/mol)
C-H	C=C[C]1CC(OC)CO1 + hydrogen atom ([H])	329.9
C-O	C=CC1CC([O])CO1 + methyl radical ([CH3])	350.2
C-O	C=CC1C[CH]CO1 + methoxy radical (C[O])	356.1
C-H	C=CC1CC(OC)[CH]O1 + hydrogen atom ([H])	390.3
C-H	C=CC1C[C](OC)CO1 + hydrogen atom ([H])	401.5
C-H	[CH2]OC1COC(C=C)C1 + hydrogen atom ([H])	402.0
C-C	vinyl radical ([CH]=C) + COC1C[CH]OC1	405.1
C-H	C=CC1[CH]C(OC)CO1 + hydrogen atom ([H])	417.9
C-H	C=[C]C1CC(OC)CO1 + hydrogen atom ([H])	458.0
C-H	[CH]=CC1CC(OC)CO1 + hydrogen atom ([H])	468.0

### C#Cc1nc(P(C)CCCO)n[nH]1

bond	radicals formed	bond dissociation enthalpy (kJ/mol)
C-P	C#Cc1nc([P]CCCO)n[nH]1 + methyl radical ([CH3])	300.2
C-P	C#Cc1nc([P]C)n[nH]1 + [CH2]CCO	309.6
C-C	C#Cc1nc(P(C)C[CH2])n[nH]1 + [CH2]O	369.4
C-C	C#Cc1nc(P([CH2])C)n[nH]1 + [CH2]CO	371.9
C-H	C#Cc1nc(P(C)CC[CH]O)n[nH]1 + hydrogen atom ([H])	403.1
C-P	C#Cc1n[c]n[nH]1 + C[P]CCCO	403.3
C-H	C#Cc1nc(P(C)[CH]CCO)n[nH]1 + hydrogen atom ([H])	405.6
C-H	C#Cc1nc(P(C)C[CH]CO)n[nH]1 + hydrogen atom ([H])	407.9
N-H	C#CC1=NC(P(C)CCCO)=N[N]1 + hydrogen atom ([H])	409.6
C-O	C#Cc1nc(P(C)CC[CH2])n[nH]1 + hydroxyl radical ([OH])	409.6
C-H	C#Cc1nc(P([CH2])CCCO)n[nH]1 + hydrogen atom ([H])	410.4
O-H	C#Cc1nc(P(C)CCC[O])n[nH]1 + hydrogen atom ([H])	451.4
C-H	[C]#Cc1nc(P(C)CCCO)n[nH]1 + hydrogen atom ([H])	553.8
C-C	[C]#C + CP(CCCO)c1n[c][nH]n1	602.8

### CON=C(C(C)N)n1ncnc1C(=O)OC

bond	radicals formed	bond dissociation enthalpy (kJ/mol)
N-O	methoxy radical (C[O]) + COC(=O)c1ncnn1C(=[N])C(C)N	241.4
C-O	methyl radical ([CH3]) + COC(=O)c1ncnn1C(=N[O])C(C)N	273.6
C-C	CON=C([CH]N)n1ncnc1C(=O)OC + methyl radical ([CH3])	287.0
C-H	CON=C([C](C)N)n1ncnc1C(=O)OC + hydrogen atom ([H])	317.2
C-O	CON=C(C(C)N)n1ncnc1C([O])=O + methyl radical ([CH3])	374.4
C-C	CON=[C]n1ncnc1C(=O)OC + C[CH]N	402.4
C-H	[CH2]ON=C(C(C)N)n1ncnc1C(=O)OC + hydrogen atom ([H])	412.3
C-H	[CH2]OC(=O)c1ncnn1C(=NOC)C(C)N + hydrogen atom ([H])	416.9
C-O	CON=C(C(C)N)n1ncnc1[C]=O + methoxy radical (C[O])	422.8
N-H	CON=C(C(C)[NH])n1ncnc1C(=O)OC + hydrogen atom ([H])	426.6
C-H	[CH2]C(N)C(=NOC)n1ncnc1C(=O)OC + hydrogen atom ([H])	431.6
C-N	CON=[C]C(C)N + COC(=O)C1=NC=N[N]1	432.1
C-C	CON=C(C(C)N)n1[c]ncn1 + CO[C]=O	448.0
C-H	CON=C(C(C)N)n1n[c]nc1C(=O)OC + hydrogen atom ([H])	497.1